Deprotonation enthalpies (calculated, isolated molecules, 298.15 K, ±0.6 kcal/mol):

NCc1ccc2ccc(S)cc2n1:

{"ion_formed": "NCc1ccc2ccc([S-])cc2n1", "atom": "S", "deprotonation_enthalpy_kcal_per_mol": 332.6}
{"ion_formed": "[NH-]Cc1ccc2ccc(S)cc2n1", "atom": "N", "deprotonation_enthalpy_kcal_per_mol": 381.7}

NCc1ccc2ccc(S)nc2c1:

{"ion_formed": "NCc1ccc2ccc([S-])nc2c1", "atom": "S", "deprotonation_enthalpy_kcal_per_mol": 334.6}
{"ion_formed": "[NH-]Cc1ccc2ccc(S)nc2c1", "atom": "N", "deprotonation_enthalpy_kcal_per_mol": 382.9}

NCc1ccc2ccc([N+](=O)[O-])cc2n1:

{"ion_formed": "[NH-]Cc1ccc2ccc([N+](=O)[O-])cc2n1", "atom": "N", "deprotonation_enthalpy_kcal_per_mol": 373.6}

NCc1ccc2ccc([N+](=O)[O-])nc2c1:

{"ion_formed": "[NH-]Cc1ccc2ccc([N+](=O)[O-])nc2c1", "atom": "N", "deprotonation_enthalpy_kcal_per_mol": 375.3}

NCc1ccc2cccnc2c1:

{"ion_formed": "[NH-]Cc1ccc2cccnc2c1", "atom": "N", "deprotonation_enthalpy_kcal_per_mol": 384.8}

Nc1ccc2ccc(-c3ccccc3)cc2n1:

{"ion_formed": "[NH-]c1ccc2ccc(-c3ccccc3)cc2n1", "atom": "N", "deprotonation_enthalpy_kcal_per_mol": 353.1}